Geometry (calculated, gas phase, Å, at the energy minimum)

15
C3H7N3O2
O 3.193 -0.108 1.152
H -2.721 0.597 -1.905
H -1.456 0.667 0.713
N 2.361 -0.981 0.963
O 2.587 -2.177 0.883
N -2.665 0.894 -0.940
N -0.243 0.672 -1.005
H 0.331 -1.415 0.769
H -1.605 -0.760 -0.314
C 0.956 -0.527 0.783
C -1.495 0.327 -0.325
H 0.721 0.089 1.649
C 0.846 0.279 -0.491
H 1.781 0.540 -0.979
H -2.591 1.902 -0.954
SMILES: NC/N=C\C[N+](=O)[O-]

17
C5H6F3NO2
H 0.959 -1.941 1.196
F 0.528 0.894 -3.764
C -0.143 0.695 -2.629
C -0.383 -1.625 2.460
H -0.905 1.318 0.003
C 0.745 0.910 -1.429
H 1.578 0.215 -1.482
O 0.486 -2.454 1.871
H 1.126 1.930 -1.497
F -1.184 1.539 -2.624
N 0.429 -0.075 0.741
H 0.200 0.376 2.752
H -1.345 0.200 1.908
F -0.637 -0.544 -2.661
C 0.002 0.726 -0.143
C -0.325 -0.183 1.976
O -1.131 -1.979 3.324
SMILES: O=C(O)C/N=C/CC(F)(F)F

21
C7H11NO2
C -0.411 -0.100 -0.882
H 1.525 1.976 -0.978
C -2.148 -0.668 0.588
C 1.693 1.129 -0.326
H -0.005 -0.085 -1.891
H 3.545 2.066 0.467
H 3.475 0.521 -1.517
C 0.446 0.481 0.208
C 2.878 0.266 -0.656
C -3.509 -1.349 0.549
H -0.144 1.194 0.791
H -2.295 0.329 1.009
H 2.862 0.745 1.515
O -4.170 -1.515 1.536
H 0.718 -0.321 0.904
N -1.566 -0.614 -0.741
H -1.523 -1.225 1.289
H 2.788 -0.794 -0.462
H -3.179 -1.486 -1.271
O -3.900 -1.740 -0.665
C 2.921 1.189 0.532
SMILES: O=C(O)C/N=C\CC1CC1